## Conformers of COC(=O)c1cc(C#N)on1, computed (isolated molecules, atoms numbered as in the SMILES, hydrogens last, machine-learned potential, ±0.1 kcal/mol)

| conformer | shape | energy above the lowest (kcal/mol) |
| --- | --- | --- |
| 1 | C1-O2-C3-O4 0°; O2-C3-C5-C6 -180° | 0.00 |
| 2 | C1-O2-C3-O4 0°; O2-C3-C5-C6 -1° | 1.14 |